Proton affinities, computed (gas phase, 298.15 K, ±2 kJ/mol):

Cc1nncc(CO)n1

{"ion_formed": "Cc1nc(CO)cn[nH+]1", "atom": "N", "proton_affinity_kj_per_mol": 915}
{"ion_formed": "Cc1n[nH+]cc(CO)n1", "atom": "N", "proton_affinity_kj_per_mol": 900}
{"ion_formed": "Cc1nncc(CO)[nH+]1", "atom": "N", "proton_affinity_kj_per_mol": 883}

COC(=O)c1ncc(S(C)(=O)=O)cn1

{"ion_formed": "COC(=O)c1ncc(S(C)(=O)=O)c[nH+]1", "atom": "N", "proton_affinity_kj_per_mol": 886}
{"ion_formed": "COC(=[OH+])c1ncc(S(C)(=O)=O)cn1", "atom": "O", "proton_affinity_kj_per_mol": 851}
{"ion_formed": "COC(=O)c1ncc(S(C)(=O)=[OH+])cn1", "atom": "O", "proton_affinity_kj_per_mol": 778}
{"ion_formed": "C[OH+]C(=O)c1ncc(S(C)(=O)=O)cn1", "atom": "O", "proton_affinity_kj_per_mol": 774}